**Reaction thermochemistry (computed, gas phase, 298.15 K, ±3 kJ/mol)**

reaction	type	reaction enthalpy (kJ/mol)	Gibbs energy of reaction (kJ/mol)
C[Si](C)(C)CC(=O)Oc1ccccc1 + ClCl -> C[Si](C)(C)CC(=O)Oc1ccccc1Cl + Cl	chlorination of the aromatic ring	-121.4	-118.2
C[Si](C)(C)CC(=O)Oc1ccccc1 + C -> CC(=O)Oc1ccccc1 + C[Si](C)(C)C	exchange of groups with methane	16.2	7.0
C[Si](C)(C)CC(=O)Oc1ccccc1 + ClCl -> C[Si](C)(C)C(Cl)C(=O)Oc1ccccc1 + Cl	chlorination of a saturated carbon	-100.8	-98.1
C[Si](C)(C)CC(=O)Oc1ccccc1 + O -> C[Si](C)(C)CC(=O)O + Oc1ccccc1	hydrolysis of the C(=O)-O bond	-6.7	-15.1
Cc1ccc(CC(=O)Oc2ccccc2)cc1 + ClCl -> O=C(Cc1ccc(CCl)cc1)Oc1ccccc1 + Cl	chlorination of a saturated carbon	-113.4	-108.6
Cc1ccc(CC(=O)Oc2ccccc2)cc1 + C -> CC(=O)Oc1ccccc1 + Cc1ccc(C)cc1	exchange of groups with methane	7.9	-7.7
Cc1ccc(CC(=O)Oc2ccccc2)cc1 + O[N+](=O)[O-] -> Cc1ccc(CC(=O)Oc2ccccc2)c([N+](=O)[O-])c1 + O	nitration of the aromatic ring with nitric acid	-125.7	-116.2
Cc1ccc(CC(=O)Oc2ccccc2)cc1 + O -> Cc1ccc(CC(=O)O)cc1 + Oc1ccccc1	hydrolysis of the C(=O)-O bond	-5.7	-14.5
N#CCCC(=O)Oc1ccccc1 + O[N+](=O)[O-] -> N#CCCC(=O)Oc1ccc([N+](=O)[O-])cc1 + O	nitration of the aromatic ring with nitric acid	-123.3	-116.3
N#CCCC(=O)Oc1ccccc1 + ClCl -> N#CCCC(=O)Oc1ccc(Cl)cc1 + Cl	chlorination of the aromatic ring	-119.2	-116.4
N#CCCC(=O)Oc1ccccc1 + ClCl -> N#CCC(Cl)C(=O)Oc1ccccc1 + Cl	chlorination of a saturated carbon	-101.6	-97.3
N#CCCC(=O)Oc1ccccc1 + C -> CC#N + CCC(=O)Oc1ccccc1	exchange of groups with methane	3.4	-2.6
NC(=O)CC(=O)Oc1ccccc1 + ClCl -> NC(=O)C(Cl)C(=O)Oc1ccccc1 + Cl	chlorination of a saturated carbon	-91.8	-89.1
NC(=O)CC(=O)Oc1ccccc1 + C -> CCC(N)=O + O=COc1ccccc1	exchange of groups with methane	41.1	27.3
NC(=O)CC(=O)Oc1ccccc1 + C -> CC(=O)Oc1ccccc1 + CC(N)=O	exchange of groups with methane	10.1	-8.0
NC(=O)CC(=O)Oc1ccccc1 + O[N+](=O)[O-] -> NC(=O)CC(=O)Oc1cccc([N+](=O)[O-])c1 + O	nitration of the aromatic ring with nitric acid	-121.5	-114.9
Nc1ccc(CC(=O)Oc2ccccc2)cc1 + O[N+](=O)[O-] -> Nc1ccc(CC(=O)Oc2cccc([N+](=O)[O-])c2)cc1 + O	nitration of the aromatic ring with nitric acid	-125.4	-117.7
Nc1ccc(CC(=O)Oc2ccccc2)cc1 + ClCl -> Nc1ccc(CC(=O)Oc2ccccc2Cl)cc1 + Cl	chlorination of the aromatic ring	-120.2	-116.0
Nc1ccc(CC(=O)Oc2ccccc2)cc1 + ClCl -> Nc1ccc(CC(=O)Oc2cccc(Cl)c2)cc1 + Cl	chlorination of the aromatic ring	-121.3	-117.9
Nc1ccc(CC(=O)Oc2ccccc2)cc1 + C -> CCc1ccc(N)cc1 + O=COc1ccccc1	exchange of groups with methane	40.9	28.1
O=C(CC1CCC1)Oc1ccccc1 + C -> CC(=O)Oc1ccccc1 + CC1CCC1	exchange of groups with methane	12.4	0.1
O=C(CC1CCC1)Oc1ccccc1 + O[N+](=O)[O-] -> O=C(CC1CCC1)Oc1ccccc1[N+](=O)[O-] + O	nitration of the aromatic ring with nitric acid	-113.3	-104.3
O=C(CC1CCC1)Oc1ccccc1 + ClCl -> O=C(CC1CCC1)Oc1cccc(Cl)c1 + Cl	chlorination of the aromatic ring	-121.1	-118.2
O=C(CC1CCC1)Oc1ccccc1 + O[N+](=O)[O-] -> O=C(CC1CCC1)Oc1ccc([N+](=O)[O-])cc1 + O	nitration of the aromatic ring with nitric acid	-125.2	-118.1
O=C(CCCO)Oc1ccccc1 + O[N+](=O)[O-] -> O=C(CCCO)Oc1ccc([N+](=O)[O-])cc1 + O	nitration of the aromatic ring with nitric acid	-126.4	-120.1
O=C(CCCO)Oc1ccccc1 + C -> CCCC(=O)Oc1ccccc1 + CO	exchange of groups with methane	28.0	16.8
O=C(CCCO)Oc1ccccc1 + ClCl -> O=C(CC(Cl)CO)Oc1ccccc1 + Cl	chlorination of a saturated carbon	-128.6	-126.6
O=C(CCCO)Oc1ccccc1 + ClCl -> O=C(CCCO)Oc1ccccc1Cl + Cl	chlorination of the aromatic ring	-119.5	-115.6
O=C(CO)Oc1ccccc1 + ClCl -> O=C(CO)Oc1ccccc1Cl + Cl	chlorination of the aromatic ring	-117.7	-114.9
O=C(CO)Oc1ccccc1 + O[N+](=O)[O-] -> O=C(CO)Oc1ccccc1[N+](=O)[O-] + O	nitration of the aromatic ring with nitric acid	-108.5	-100.2
O=C(CO)Oc1ccccc1 + ClCl -> O=C(CO)Oc1ccc(Cl)cc1 + Cl	chlorination of the aromatic ring	-119.5	-117.6
O=C(CO)Oc1ccccc1 -> O=CC(=O)Oc1ccccc1 + [H][H]	loss of hydrogen from the alcohol	109.8	73.3